A distorted molecule: computed positions (nm) and forces (kJ/mol/nm, ±9); atoms in the order of the SMILES, hydrogens last

# N#CC/C=C/C=C\C=C\CO

Energy above the relaxed shape: 658.8 kJ/mol

atom x y z Fx Fy Fz
N1 0.3443 0.1649 -0.0231 1548 4303 7824
C2 0.3334 0.1134 -0.1188 -2682 -4254 -6612
C3 0.2852 0.0475 -0.2376 11391 5403 -3296
C4 0.1721 -0.0105 -0.2575 -10106 -5130 5302
C5 0.0898 -0.0456 -0.1451 1833 5336 2182
C6 -0.0528 -0.0762 -0.1439 2501 158 424
C7 -0.1435 -0.0758 -0.0473 1197 -1371 3090
C8 -0.1012 -0.0362 0.0899 -8380 -2340 651
C9 -0.2071 -0.0486 0.1911 5853 1599 -3894
C10 -0.1865 0.0152 0.3179 1143 -3735 4201
O11 -0.3094 0.0771 0.3680 3384 5143 -4646
H12 0.3073 0.1328 -0.3193 -841 -1207 1228
H13 0.3785 -0.0077 -0.2726 -906 -253 283
H14 0.1240 -0.0561 -0.3342 -82 -566 -3359
H15 0.1278 0.0194 -0.0440 -862 -2216 -2387
H16 -0.0711 -0.1286 -0.2260 -1561 -1858 -3635
H17 -0.2273 -0.1460 -0.0483 -150 767 -577
H18 -0.0297 0.0313 0.0912 3401 2787 886
H19 -0.2834 -0.1130 0.1662 -1830 -999 -98
H20 -0.0752 0.0529 0.3270 -2381 726 -209
H21 -0.1775 -0.0698 0.3958 7 761 -902
H22 -0.2798 0.1697 0.2885 -2478 -3055 3542